Computed bond dissociation enthalpies (gas phase, 298.15 K, some bonds left out, machine-learned potential, ±0.5 kcal/mol)

**C=Cc1cocc1C(C)(C)C**

bond	radicals formed	bond dissociation enthalpy (kcal/mol)
C-C	C=Cc1cocc1[C](C)C + [CH3]	77.9
C-H	[CH2]C(C)(C)c1cocc1C=C + [H]	101.5
C-H	C=[C]c1cocc1C(C)(C)C + [H]	102.2
C-C	C=Cc1[c]coc1 + C[C](C)C	104.6
C-H	[CH]=Cc1cocc1C(C)(C)C + [H]	111.7
C-H	C=Cc1co[c]c1C(C)(C)C + [H]	119.2
C-H	C=Cc1[c]occ1C(C)(C)C + [H]	119.4
C-C	[CH]=C + CC(C)(C)c1[c]coc1	120.7

**ClC1CCSC1**

bond	radicals formed	bond dissociation enthalpy (kcal/mol)
C-Cl	[Cl] + [CH]1CCSC1	83.7
C-H	ClC1[CH]SCC1 + [H]	88.6
C-H	ClC1C[CH]SC1 + [H]	91.7
C-H	Cl[C]1CCSC1 + [H]	96.5
C-H	ClC1[CH]CSC1 + [H]	98.2

**COC(=O)CP(C)C1CCCCCC1**

bond	radicals formed	bond dissociation enthalpy (kcal/mol)
C-P	COC(=O)C[P]C + [CH]1CCCCCC1	70.5
C-P	[CH2]C(=O)OC + C[P]C1CCCCCC1	71.7
C-P	COC(=O)C[P]C1CCCCCC1 + [CH3]	75.4
C-O	[CH3] + CP(CC([O])=O)C1CCCCCC1	86.8
C-C	CO[C]=O + [CH2]P(C)C1CCCCCC1	90.4
C-H	COC(=O)[CH]P(C)C1CCCCCC1 + [H]	90.6
C-H	COC(=O)CP(C)[C]1CCCCCC1 + [H]	90.9
C-H	COC(=O)CP(C)C1[CH]CCCCC1 + [H]	95.0
C-H	COC(=O)CP(C)C1C[CH]CCCC1 + [H]	96.2
C-H	[CH2]P(CC(=O)OC)C1CCCCCC1 + [H]	97.2
C-H	COC(=O)CP(C)C1CC[CH]CCC1 + [H]	97.3
C-H	[CH2]OC(=O)CP(C)C1CCCCCC1 + [H]	99.2
C-O	C[O] + CP(C[C]=O)C1CCCCCC1	100.3

**CC(C)CS(N)(=O)=O**

bond	radicals formed	bond dissociation enthalpy (kcal/mol)
C-S	[CH2]C(C)C + N[S](=O)=O	75.1
N-S	CC(C)C[S](=O)=O + [NH2]	76.9
C-C	[CH3] + C[CH]CS(N)(=O)=O	87.0
C-C	C[CH]C + [CH2]S(N)(=O)=O	90.6
C-H	C[C](C)CS(N)(=O)=O + [H]	94.7
C-H	CC(C)[CH]S(N)(=O)=O + [H]	99.9
C-H	[CH2]C(C)CS(N)(=O)=O + [H]	102.1
N-H	CC(C)CS([NH])(=O)=O + [H]	105.9

**CC1CNc2ocnc21**

bond	radicals formed	bond dissociation enthalpy (kcal/mol)
N-H	CC1C[N]c2ocnc21 + [H]	74.3
C-C	[CH3] + [CH]1CNc2ocnc21	76.7
C-H	C[C]1CNc2ocnc21 + [H]	85.4
C-H	CC1[CH]Nc2ocnc21 + [H]	93.2
C-H	[CH2]C1CNc2ocnc21 + [H]	102.1

**C=C(COC=C[SiH3])[Si](C)(C)C**

bond	radicals formed	bond dissociation enthalpy (kcal/mol)
C-O	[CH2]C(=C)[Si](C)(C)C + [O]C=C[SiH3]	53.9
C-H	C=C([CH]OC=C[SiH3])[Si](C)(C)C + [H]	83.5
C-C	C=[C][Si](C)(C)C + [CH2]OC=C[SiH3]	91.2
Si-H	C=C(COC=C[SiH2])[Si](C)(C)C + [H]	91.3
C-Si	C=C(COC=C[SiH3])[Si](C)C + [CH3]	92.1
C-Si	C=[C]COC=C[SiH3] + C[Si](C)C	100.7
C-O	C=C(C[O])[Si](C)(C)C + [CH]=C[SiH3]	100.8
C-Si	[CH]=COCC(=C)[Si](C)(C)C + [SiH3]	101.1
C-H	[CH2][Si](C)(C)C(=C)COC=C[SiH3] + [H]	101.2
C-H	C=C(COC=[C][SiH3])[Si](C)(C)C + [H]	105.6
C-H	[CH]=C(COC=C[SiH3])[Si](C)(C)C + [H]	107.9
C-H	C=C(CO[C]=C[SiH3])[Si](C)(C)C + [H]	108.2

**C#CCCCCN(C)C**

bond	radicals formed	bond dissociation enthalpy (kcal/mol)
C-N	C#CCCCC[N]C + [CH3]	77.8
C-C	C#C[CH2] + [CH2]CCN(C)C	78.8
C-N	C#CCCC[CH2] + C[N]C	79.5
C-C	C#CCC[CH2] + [CH2]N(C)C	81.3
C-H	C#C[CH]CCCN(C)C + [H]	89.3
C-C	C#CC[CH2] + [CH2]CN(C)C	90.1
C-H	C#CCCC[CH]N(C)C + [H]	91.9
C-H	C#CCCCCN([CH2])C + [H]	92.2
C-H	C#CCC[CH]CN(C)C + [H]	98.6
C-H	C#CC[CH]CCN(C)C + [H]	100.1
C-C	[C]#C + [CH2]CCCN(C)C	125.5
C-H	[C]#CCCCCN(C)C + [H]	132.6

**NS(=O)(=O)c1ccccc1COc1ccccc1**

bond	radicals formed	bond dissociation enthalpy (kcal/mol)
C-O	[CH2]c1ccccc1S(N)(=O)=O + [O]c1ccccc1	55.6
N-S	[NH2] + O=[S](=O)c1ccccc1COc1ccccc1	77.4
C-H	NS(=O)(=O)c1ccccc1[CH]Oc1ccccc1 + [H]	84.4
C-S	N[S](=O)=O + [c]1ccccc1COc1ccccc1	84.6
C-O	NS(=O)(=O)c1ccccc1C[O] + [c]1ccccc1	100.5
C-C	NS(=O)(=O)c1[c]cccc1 + [CH2]Oc1ccccc1	102.2
N-H	[NH]S(=O)(=O)c1ccccc1COc1ccccc1 + [H]	106.5
C-H	NS(=O)(=O)c1ccccc1COc1c[c]ccc1 + [H]	112.6
C-H	NS(=O)(=O)c1cc[c]cc1COc1ccccc1 + [H]	112.9
C-H	NS(=O)(=O)c1ccc[c]c1COc1ccccc1 + [H]	113.0
C-H	NS(=O)(=O)c1c[c]ccc1COc1ccccc1 + [H]	113.3
C-H	NS(=O)(=O)c1ccccc1COc1[c]cccc1 + [H]	113.5
C-H	NS(=O)(=O)c1ccccc1COc1cc[c]cc1 + [H]	113.6
C-H	NS(=O)(=O)c1[c]cccc1COc1ccccc1 + [H]	114.7